Bond strengths, computed (gas phase, 298.15 K, ±2 kJ/mol)

CC(=O)OCC(=O)OCc1ccccc1

{"bond": "C-C", "radicals_formed": "[CH3] (methyl radical) + O=[C]OCC(=O)OCc1ccccc1", "bond_dissociation_enthalpy_kj_per_mol": 402.6}
{"bond": "C-O", "radicals_formed": "C[C]=O (acetyl radical) + [O]CC(=O)OCc1ccccc1", "bond_dissociation_enthalpy_kj_per_mol": 425.8}
{"bond": "C-O", "radicals_formed": "CC([O])=O + [CH2]C(=O)OCc1ccccc1", "bond_dissociation_enthalpy_kj_per_mol": 347.8}
{"bond": "C-C", "radicals_formed": "[CH2]OC(C)=O + O=[C]OCc1ccccc1", "bond_dissociation_enthalpy_kj_per_mol": 379.8}
{"bond": "C-O", "radicals_formed": "CC(=O)OC[C]=O + [O]Cc1ccccc1", "bond_dissociation_enthalpy_kj_per_mol": 420.1}
{"bond": "C-O", "radicals_formed": "CC(=O)OCC([O])=O + [CH2]c1ccccc1 (benzyl radical)", "bond_dissociation_enthalpy_kj_per_mol": 329.4}
{"bond": "C-C", "radicals_formed": "[CH2]OC(=O)COC(C)=O + [c]1ccccc1 (phenyl radical)", "bond_dissociation_enthalpy_kj_per_mol": 428.6}
{"bond": "C-H", "radicals_formed": "[CH2]C(=O)OCC(=O)OCc1ccccc1 + [H] (hydrogen atom)", "bond_dissociation_enthalpy_kj_per_mol": 414.2}
{"bond": "C-H", "radicals_formed": "CC(=O)O[CH]C(=O)OCc1ccccc1 + [H] (hydrogen atom)", "bond_dissociation_enthalpy_kj_per_mol": 390.9}
{"bond": "C-H", "radicals_formed": "CC(=O)OCC(=O)O[CH]c1ccccc1 + [H] (hydrogen atom)", "bond_dissociation_enthalpy_kj_per_mol": 363.8}
{"bond": "C-H", "radicals_formed": "CC(=O)OCC(=O)OCc1[c]cccc1 + [H] (hydrogen atom)", "bond_dissociation_enthalpy_kj_per_mol": 472.1}
{"bond": "C-H", "radicals_formed": "CC(=O)OCC(=O)OCc1c[c]ccc1 + [H] (hydrogen atom)", "bond_dissociation_enthalpy_kj_per_mol": 471.9}
{"bond": "C-H", "radicals_formed": "CC(=O)OCC(=O)OCc1cc[c]cc1 + [H] (hydrogen atom)", "bond_dissociation_enthalpy_kj_per_mol": 472.0}

CC(=O)OCOC(=O)CC(C)(C)C

{"bond": "C-C", "radicals_formed": "[CH3] (methyl radical) + CC(C)(C)CC(=O)OCO[C]=O", "bond_dissociation_enthalpy_kj_per_mol": 398.9}
{"bond": "C-O", "radicals_formed": "C[C]=O (acetyl radical) + CC(C)(C)CC(=O)OC[O]", "bond_dissociation_enthalpy_kj_per_mol": 405.2}
{"bond": "C-O", "radicals_formed": "CC([O])=O + [CH2]OC(=O)CC(C)(C)C", "bond_dissociation_enthalpy_kj_per_mol": 377.0}
{"bond": "C-O", "radicals_formed": "[CH2]OC(C)=O + CC(C)(C)CC([O])=O", "bond_dissociation_enthalpy_kj_per_mol": 376.0}
{"bond": "C-O", "radicals_formed": "CC(=O)OC[O] + CC(C)(C)C[C]=O", "bond_dissociation_enthalpy_kj_per_mol": 403.5}
{"bond": "C-C", "radicals_formed": "CC(=O)OCO[C]=O + [CH2]C(C)(C)C", "bond_dissociation_enthalpy_kj_per_mol": 396.0}
{"bond": "C-C", "radicals_formed": "[CH2]C(=O)OCOC(C)=O + C[C](C)C (tert-butyl radical)", "bond_dissociation_enthalpy_kj_per_mol": 349.7}
{"bond": "C-C", "radicals_formed": "C[C](C)CC(=O)OCOC(C)=O + [CH3] (methyl radical)", "bond_dissociation_enthalpy_kj_per_mol": 364.1}
{"bond": "C-H", "radicals_formed": "[CH2]C(=O)OCOC(=O)CC(C)(C)C + [H] (hydrogen atom)", "bond_dissociation_enthalpy_kj_per_mol": 412.2}
{"bond": "C-H", "radicals_formed": "CC(=O)O[CH]OC(=O)CC(C)(C)C + [H] (hydrogen atom)", "bond_dissociation_enthalpy_kj_per_mol": 422.9}
{"bond": "C-H", "radicals_formed": "CC(=O)OCOC(=O)[CH]C(C)(C)C + [H] (hydrogen atom)", "bond_dissociation_enthalpy_kj_per_mol": 397.9}
{"bond": "C-H", "radicals_formed": "[CH2]C(C)(C)CC(=O)OCOC(C)=O + [H] (hydrogen atom)", "bond_dissociation_enthalpy_kj_per_mol": 428.0}